**Computed interaction energies of C=CCOC and N (ammonia), C···N (gas phase, molecules kept rigid in the shapes that they have in contact, zero with the same shapes far apart, from a machine-learned potential, ±0.004 eV)**

distance (Å): energy (eV)
2.90: -0.070
3.10: -0.161
3.30: -0.181
3.50: -0.170
3.70: -0.147
4.00: -0.112
4.30: -0.082
4.80: -0.049
5.30: -0.030
6.30: -0.013
7.30: -0.007
9.30: -0.003